## Conformers of Clc1ccc([C@@H]2[C@H]3[C@H](c4ccc(Cl)cc4)[C@@H]23)cc1, computed (isolated molecules, atoms numbered as in the SMILES, hydrogens last, machine-learned potential, ±0.4 kJ/mol)

| conformer | shape | relative energy (kJ/mol) |
| --- | --- | --- |
| 1 | C4-C5-C6-C7 -146°; C7-C8-C9-C10 -126° | 0.00 |
| 2 | C4-C5-C6-C7 -27°; C7-C8-C9-C10 64° | 7.36 |
| 3 | C4-C5-C6-C7 -56°; C7-C8-C9-C10 -126° | 8.09 |